# Electron affinities of radicals, calculated (isolated molecules, 298.15 K, from a machine-learned potential, ±0.5 kcal/mol)

radical: anion | electron affinity (kcal/mol)
- C=CCC(=N[O])C(N)=O: C=CCC(=N[O-])C(N)=O | 56.3
- C=CCC(=NO)C([NH])=O: C=CCC(=NO)C([NH-])=O | 71.7